Calculated conformers (gas phase, atoms numbered as in the SMILES, hydrogens last, machine-learned potential, ±0.4 kJ/mol):

O=Cc1scnc1S(=O)(=O)Nc1ccsc1

{"conformer": "1", "shape": "O1-C2-C3-S4 0°; N6-C7-S8-O9 -168°; C7-S8-N11-C12 -58°; S8-N11-C12-C13 -68°", "delta_e_kj_per_mol": 0.0}
{"conformer": "2", "shape": "O1-C2-C3-S4 1°; N6-C7-S8-O9 -168°; C7-S8-N11-C12 -56°; S8-N11-C12-C13 121°", "delta_e_kj_per_mol": 0.6}
{"conformer": "3", "shape": "O1-C2-C3-S4 1°; N6-C7-S8-O9 56°; C7-S8-N11-C12 -57°; S8-N11-C12-C13 115°", "delta_e_kj_per_mol": 0.6}
{"conformer": "4", "shape": "O1-C2-C3-S4 -170°; N6-C7-S8-O9 -120°; C7-S8-N11-C12 -55°; S8-N11-C12-C13 139°; hydrogen bond N11-H···O1 2.05 Å", "delta_e_kj_per_mol": 16.1}
{"conformer": "5", "shape": "O1-C2-C3-S4 -171°; N6-C7-S8-O9 -119°; C7-S8-N11-C12 -56°; S8-N11-C12-C13 -55°; hydrogen bond N11-H···O1 2.04 Å", "delta_e_kj_per_mol": 16.6}

O=Cn1c(O)ccc1C(=O)O

{"conformer": "1", "shape": "O1-C2-N3-C4 0°; N3-C4-O5-H13 0°; C7-C8-C9-O10 -180°; C8-C9-O11-H16 -180°; hydrogen bond O5-H···O1 1.77 Å", "delta_e_kj_per_mol": 0.0}
{"conformer": "2", "shape": "O1-C2-N3-C4 1°; N3-C4-O5-H13 0°; C7-C8-C9-O10 0°; C8-C9-O11-H16 180°; hydrogen bond O5-H···O1 1.76 Å", "delta_e_kj_per_mol": 12.0}
{"conformer": "3", "shape": "O1-C2-N3-C4 -1°; N3-C4-O5-H13 0°; C7-C8-C9-O10 174°; C8-C9-O11-H16 -3°; hydrogen bond O5-H···O1 1.76 Å", "delta_e_kj_per_mol": 22.6}

O=Cn1cc(CN[C@H]2CN[C@H]3CCSC[C@H]32)nn1

{"conformer": "1", "shape": "O1-C2-N3-C4 0°; C4-C5-C6-N7 112°; C5-C6-N7-C8 170°; C6-N7-C8-C9 176°; N10 on C11 axial; C8 on C16 equatorial", "delta_e_kj_per_mol": 0.0}
{"conformer": "2", "shape": "O1-C2-N3-C4 0°; C4-C5-C6-N7 -119°; C5-C6-N7-C8 60°; C6-N7-C8-C9 66°; N10 on C11 axial; C8 on C16 equatorial", "delta_e_kj_per_mol": 0.1}
{"conformer": "3", "shape": "O1-C2-N3-C4 0°; C4-C5-C6-N7 25°; C5-C6-N7-C8 76°; C6-N7-C8-C9 65°; N10 on C11 axial; C8 on C16 equatorial", "delta_e_kj_per_mol": 4.4}
{"conformer": "4", "shape": "O1-C2-N3-C4 0°; C4-C5-C6-N7 -123°; C5-C6-N7-C8 61°; C6-N7-C8-C9 80°", "delta_e_kj_per_mol": 4.8}
{"conformer": "5", "shape": "O1-C2-N3-C4 0°; C4-C5-C6-N7 -123°; C5-C6-N7-C8 62°; C6-N7-C8-C9 78°", "delta_e_kj_per_mol": 4.9}

O=Cn1cc(CN[C@H]2CN[C@H]3CCSC[C@@H]32)nn1

{"conformer": "1", "shape": "O1-C2-N3-C4 0°; C4-C5-C6-N7 125°; C5-C6-N7-C8 -61°; C6-N7-C8-C9 179°; N10 on C11 equatorial; C8 on C16 equatorial", "delta_e_kj_per_mol": 0.0}
{"conformer": "2", "shape": "O1-C2-N3-C4 0°; C4-C5-C6-N7 -120°; C5-C6-N7-C8 59°; C6-N7-C8-C9 70°; N10 on C11 equatorial; C8 on C16 equatorial", "delta_e_kj_per_mol": 0.9}
{"conformer": "3", "shape": "O1-C2-N3-C4 -1°; C4-C5-C6-N7 -69°; C5-C6-N7-C8 -177°; C6-N7-C8-C9 67°; N10 on C11 equatorial; C8 on C16 equatorial", "delta_e_kj_per_mol": 2.3}
{"conformer": "4", "shape": "O1-C2-N3-C4 0°; C4-C5-C6-N7 20°; C5-C6-N7-C8 -178°; C6-N7-C8-C9 71°; N10 on C11 equatorial; C8 on C16 equatorial", "delta_e_kj_per_mol": 2.7}
{"conformer": "5", "shape": "O1-C2-N3-C4 0°; C4-C5-C6-N7 -58°; C5-C6-N7-C8 -78°; C6-N7-C8-C9 80°; N10 on C11 equatorial; C8 on C16 equatorial", "delta_e_kj_per_mol": 4.6}

O=Cn1cc(CN[C@H]2CN[C@@H]3CCSC[C@@H]32)nn1

{"conformer": "1", "shape": "O1-C2-N3-C4 0°; C4-C5-C6-N7 122°; C5-C6-N7-C8 -61°; C6-N7-C8-C9 165°; N10 on C11 axial; C8 on C16 equatorial", "delta_e_kj_per_mol": 0.0}
{"conformer": "2", "shape": "O1-C2-N3-C4 0°; C4-C5-C6-N7 -68°; C5-C6-N7-C8 -67°; C6-N7-C8-C9 177°; N10 on C11 axial; C8 on C16 equatorial", "delta_e_kj_per_mol": 3.0}
{"conformer": "3", "shape": "O1-C2-N3-C4 -1°; C4-C5-C6-N7 -110°; C5-C6-N7-C8 63°; C6-N7-C8-C9 163°; N10 on C11 axial; C8 on C16 equatorial", "delta_e_kj_per_mol": 3.2}
{"conformer": "4", "shape": "O1-C2-N3-C4 -1°; C4-C5-C6-N7 90°; C5-C6-N7-C8 59°; C6-N7-C8-C9 70°; N10 on C11 axial; C8 on C16 equatorial", "delta_e_kj_per_mol": 4.7}
{"conformer": "5", "shape": "O1-C2-N3-C4 -1°; C4-C5-C6-N7 -121°; C5-C6-N7-C8 58°; C6-N7-C8-C9 71°", "delta_e_kj_per_mol": 5.6}

O=Cn1cccc1C(F)(F)F

{"conformer": "1", "shape": "O1-C2-N3-C4 0°; C6-C7-C8-F9 0°", "delta_e_kj_per_mol": 0.0}
{"conformer": "2", "shape": "O1-C2-N3-C4 180°; C6-C7-C8-F9 1°", "delta_e_kj_per_mol": 10.0}